Isomers, computed (gas phase, 298.15 K)

C6H8O2S (±1.7 kJ/mol):

isomer	ΔH relative to the lowest isomer listed (kJ/mol)
C#CCC(=O)SCOC	167
CSC=C=COC(C)=O	92
C=CCOC(=S)CC=O	85
CC#CCC(=O)OCS	84
C=CCC(=S)C(=O)OC	60
C=CS[C@@H](C=C)C(=O)O	25
O=C(O)/C=C/[C@@H]1C[C@H]1S	14
OCc1ccc(CO)s1	0

C13H20N4OS (±1.2 kJ/mol):

isomer	ΔH relative to the lowest isomer listed (kJ/mol)
CN[C@@H]1CC[C@@H](NC(=O)Nc2ccccn2)[C@H](S)C1	14
CN[C@@H]1CC[C@H](NC(=O)Nc2ccccn2)[C@H](S)C1	7
CN[C@@H]1CC[C@H](NC(=O)Nc2ccccn2)[C@@H](S)C1	5
CN[C@@H]1CC[C@@H](NC(=O)Nc2ccccn2)[C@@H](S)C1	0

C9H12ClNO (±0.9 kJ/mol):

isomer	ΔH relative to the lowest isomer listed (kJ/mol)
CC(C)(C)/C=C\c1cnoc1Cl	24
CC(C)(C)/C=C/c1cnoc1Cl	0

C11H12N6O2S2 (±4 kJ/mol):

isomer	ΔH relative to the lowest isomer listed (kJ/mol)
O/N=C(\S)[C@@H]1CCCCc2nncc(Sc3nnon3)c21	314
NS(=O)(=O)c1c(/C=N/c2nnns2)ncc2c1CCCC2	0